## Conformers of CC[C@@H](O)C(=O)OCS, computed (isolated molecules, atoms numbered as in the SMILES, hydrogens last, from a machine-learned potential, ±0.4 kJ/mol)

| conformer | shape | energy above the lowest (kJ/mol) |
| --- | --- | --- |
| 1 | C1-C2-C3-O4 -65°; C2-C3-O4-H16 121°; C2-C3-C5-O6 -119°; C3-C5-O7-C8 -178°; C5-O7-C8-S9 77°; hydrogen bond O4-H···O6 2.06 Å | 0.00 |
| 2 | C1-C2-C3-O4 59°; C2-C3-O4-H16 114°; C2-C3-C5-O6 -113°; C3-C5-O7-C8 -177°; C5-O7-C8-S9 77°; hydrogen bond O4-H···O6 2.06 Å | 1.82 |
| 3 | C1-C2-C3-O4 -65°; C2-C3-O4-H16 126°; C2-C3-C5-O6 -123°; C3-C5-O7-C8 -180°; C5-O7-C8-S9 -179°; hydrogen bond O4-H···O6 2.06 Å | 10.41 |
| 4 | C1-C2-C3-O4 -62°; C2-C3-O4-H16 159°; C2-C3-C5-O6 44°; C3-C5-O7-C8 -176°; C5-O7-C8-S9 77° | 10.81 |
| 5 | C1-C2-C3-O4 61°; C2-C3-O4-H16 165°; C2-C3-C5-O6 40°; C3-C5-O7-C8 -177°; C5-O7-C8-S9 78° | 11.43 |